# Computed conformers (gas phase, atoms numbered as in the SMILES, hydrogens last, ±0.1 kcal/mol)

## CO/C=C\C=N/C1CCC1

conformer: shape, energy above the lowest (kcal/mol)
- 1: C1-O2-C3-C4 -174°; C3-C4-C5-N6 -178°; C5-N6-C7-C8 -80°, 0.00
- 2: C1-O2-C3-C4 175°; C3-C4-C5-N6 -179°; C5-N6-C7-C8 77°, 0.00
- 3: C1-O2-C3-C4 173°; C3-C4-C5-N6 -179°; C5-N6-C7-C8 176°, 0.02
- 4: C1-O2-C3-C4 0°; C3-C4-C5-N6 -176°; C5-N6-C7-C8 177°, 2.43

## CO/C=C/C=N\CN

- 1: C1-O2-C3-C4 0°; C3-C4-C5-N6 -179°; C5-N6-C7-N8 -99°; N6-C7-N8-H17 -57°, 0.00
- 2: C1-O2-C3-C4 -177°; C3-C4-C5-N6 -180°; C5-N6-C7-N8 178°; N6-C7-N8-H17 -57°, 0.91
- 3: C1-O2-C3-C4 0°; C3-C4-C5-N6 175°; C5-N6-C7-N8 74°; N6-C7-N8-H17 167°, 0.96
- 4: C1-O2-C3-C4 -1°; C3-C4-C5-N6 179°; C5-N6-C7-N8 169°; N6-C7-N8-H17 166°, 1.23
- 5: C1-O2-C3-C4 -176°; C3-C4-C5-N6 179°; C5-N6-C7-N8 -105°; N6-C7-N8-H17 61°, 2.08

## CO/C=C\C=N/CN

- 1: C1-O2-C3-C4 174°; C3-C4-C5-N6 179°; C5-N6-C7-N8 -180°; N6-C7-N8-H17 -57°, 0.00
- 2: C1-O2-C3-C4 -175°; C3-C4-C5-N6 180°; C5-N6-C7-N8 -99°; N6-C7-N8-H17 59°, 1.22
- 3: C1-O2-C3-C4 173°; C3-C4-C5-N6 179°; C5-N6-C7-N8 166°; N6-C7-N8-H17 166°, 2.52
- 4: C1-O2-C3-C4 -172°; C3-C4-C5-N6 -173°; C5-N6-C7-N8 -76°; N6-C7-N8-H17 -51°, 2.63